Geometry (calculated, isolated molecules, Å, at the energy minimum)

O=C(O)C/C=C/C(=O)COc1ccccc1, C12H12O4:

28
C12H12O4
O 1.53 1.41 -2.22
C 0.95 2.42 -1.91
O 1.55 3.62 -1.86
C -0.51 2.52 -1.57
C -1.08 1.19 -1.17
C -1.87 1.03 -0.11
C -2.48 -0.25 0.30
O -3.36 -0.27 1.14
C -2.05 -1.57 -0.34
O -0.69 -1.66 -0.68
C 0.22 -1.58 0.34
C 1.55 -1.42 -0.05
C 2.54 -1.34 0.91
C 2.22 -1.41 2.27
C 0.89 -1.56 2.64
C -0.12 -1.64 1.69
H 2.47 3.48 -2.12
H -0.66 3.27 -0.80
H -1.01 2.89 -2.47
H -0.80 0.35 -1.79
H -2.14 1.87 0.52
H -2.60 -1.68 -1.28
H -2.36 -2.37 0.33
H 1.77 -1.35 -1.11
H 3.57 -1.22 0.60
H 2.99 -1.34 3.01
H 0.63 -1.61 3.69
H -1.14 -1.76 2.01

Rotational constants (GHz): 0.607, 0.419, 0.293

O=C(O)C/C=C\C(=O)COc1ccccc1, C12H12O4:

28
C12H12O4
O 4.40 2.13 -1.54
C 3.57 1.26 -1.54
O 3.84 0.02 -1.96
C 2.15 1.48 -1.03
C 1.98 0.89 0.34
C 1.51 -0.33 0.65
C 1.08 -1.32 -0.35
O 1.52 -1.38 -1.49
C 0.05 -2.35 0.09
O -0.76 -1.92 1.15
C -1.64 -0.90 0.89
C -1.84 -0.36 -0.37
C -2.75 0.69 -0.52
C -3.45 1.19 0.57
C -3.23 0.63 1.83
C -2.33 -0.41 1.99
H 3.04 -0.53 -1.87
H 1.45 1.03 -1.73
H 1.99 2.55 -0.99
H 2.27 1.53 1.16
H 1.37 -0.60 1.68
H 0.60 -3.22 0.46
H -0.52 -2.66 -0.78
H -1.32 -0.72 -1.24
H -2.92 1.11 -1.50
H -4.15 2.00 0.45
H -3.76 1.01 2.69
H -2.15 -0.85 2.96

Rotational constants (GHz): 1.023, 0.282, 0.252